## Bonds broken and formed, calculated (isolated molecules, 298.15 K, bond dissociation enthalpies in kJ/mol, ±2 kJ/mol)

Oc1ccc2nc(O)[nH]c2c1 + N → NO + Oc1nc2ccccc2[nH]1: ΔH 172.4 kJ/mol
  broken: O-C in Oc1ccc2nc(O)[nH]c2c1 463.5, N-H in N 448.6
  formed: O-N in NO 265.9, C-H in Oc1nc2ccccc2[nH]1 473.8